C56 fullerenes with a closed shell (from a machine-learned potential, ±0.17 eV), computed

| cage | pairs of pentagons that share an edge | roundness (shortest over longest axis) | energy above the lowest C56 cage with a closed shell (eV) |
| --- | --- | --- | --- |
| C56 no. 879 | 6 | 0.75 | 2.27 |
| C56 no. 638 | 6 | 0.77 | 2.43 |
| C56 no. 770 | 6 | 0.74 | 2.71 |
| C56 no. 565 | 7 | 0.77 | 3.11 |
| C56 no. 509 | 7 | 0.82 | 3.22 |
| C56 no. 743 | 7 | 0.80 | 3.25 |
| C56 no. 525 | 8 | 0.79 | 3.82 |
| C56 no. 524 | 8 | 0.82 | 3.90 |
| C56 no. 360 | 8 | 0.71 | 4.02 |
| C56 no. 817 | 7 | 0.70 | 4.02 |
| C56 no. 96 | 8 | 0.70 | 4.11 |
| C56 no. 771 | 7 | 0.72 | 4.12 |
| C56 no. 290 | 9 | 0.75 | 4.36 |
| C56 no. 616 | 8 | 0.75 | 4.40 |
| C56 no. 598 | 8 | 0.72 | 4.41 |
| C56 no. 698 | 8 | 0.73 | 4.47 |
| C56 no. 110 | 8 | 0.64 | 4.50 |
| C56 no. 791 | 8 | 0.77 | 4.66 |
| C56 no. 613 | 9 | 0.80 | 4.81 |
| C56 no. 262 | 9 | 0.66 | 4.82 |
| C56 no. 207 | 10 | 0.62 | 5.83 |
| C56 no. 368 | 9 | 0.68 | 5.87 |
| C56 no. 286 | 10 | 0.68 | 6.05 |
| C56 no. 216 | 10 | 0.61 | 6.15 |
| C56 no. 612 | 10 | 0.70 | 6.42 |
| C56 no. 172 | 11 | 0.62 | 7.24 |
| C56 no. 393 | 12 | 0.68 | 7.32 |
| C56 no. 311 | 10 | 0.60 | 7.67 |
| C56 no. 4 | 14 | 0.50 | 9.78 |
| C56 no. 36 | 14 | 0.53 | 9.92 |

---

C58 fullerenes with a closed shell (±0.17 eV)

C58 no. 1096: pairs of pentagons that share an edge 6; roundness (shortest over longest axis) 0.84; energy above the lowest C58 cage with a closed shell 1.77 eV. C58 no. 1076: pairs of pentagons that share an edge 6; roundness (shortest over longest axis) 0.77; energy above the lowest C58 cage with a closed shell 2.18 eV. C58 no. 1191: pairs of pentagons that share an edge 6; roundness (shortest over longest axis) 0.81; energy above the lowest C58 cage with a closed shell 2.26 eV. C58 no. 938: pairs of pentagons that share an edge 7; roundness (shortest over longest axis) 0.76; energy above the lowest C58 cage with a closed shell 3.02 eV. C58 no. 825: pairs of pentagons that share an edge 7; roundness (shortest over longest axis) 0.74; energy above the lowest C58 cage with a closed shell 3.16 eV. C58 no. 997: pairs of pentagons that share an edge 7; roundness (shortest over longest axis) 0.73; energy above the lowest C58 cage with a closed shell 3.25 eV. C58 no. 418: pairs of pentagons that share an edge 8; roundness (shortest over longest axis) 0.73; energy above the lowest C58 cage with a closed shell 3.47 eV. C58 no. 306: pairs of pentagons that share an edge 8; roundness (shortest over longest axis) 0.69; energy above the lowest C58 cage with a closed shell 4.01 eV. C58 no. 161: pairs of pentagons that share an edge 9; roundness (shortest over longest axis) 0.67; energy above the lowest C58 cage with a closed shell 4.68 eV. C58 no. 1002: pairs of pentagons that share an edge 8; roundness (shortest over longest axis) 0.70; energy above the lowest C58 cage with a closed shell 4.74 eV. C58 no. 72: pairs of pentagons that share an edge 9; roundness (shortest over longest axis) 0.65; energy above the lowest C58 cage with a closed shell 4.76 eV. C58 no. 321: pairs of pentagons that share an edge 10; roundness (shortest over longest axis) 0.67; energy above the lowest C58 cage with a closed shell 5.03 eV. C58 no. 54: pairs of pentagons that share an edge 10; roundness (shortest over longest axis) 0.64; energy above the lowest C58 cage with a closed shell 5.22 eV. C58 no. 150: pairs of pentagons that share an edge 10; roundness (shortest over longest axis) 0.67; energy above the lowest C58 cage with a closed shell 5.54 eV. C58 no. 382: pairs of pentagons that share an edge 9; roundness (shortest over longest axis) 0.64; energy above the lowest C58 cage with a closed shell 5.75 eV. C58 no. 182: pairs of pentagons that share an edge 10; roundness (shortest over longest axis) 0.66; energy above the lowest C58 cage with a closed shell 5.78 eV. C58 no. 159: pairs of pentagons that share an edge 10; roundness (shortest over longest axis) 0.63; energy above the lowest C58 cage with a closed shell 6.29 eV. C58 no. 99: pairs of pentagons that share an edge 11; roundness (shortest over longest axis) 0.61; energy above the lowest C58 cage with a closed shell 7.49 eV. C58 no. 181: pairs of pentagons that share an edge 12; roundness (shortest over longest axis) 0.62; energy above the lowest C58 cage with a closed shell 7.72 eV. C58 no. 496: pairs of pentagons that share an edge 10; roundness (shortest over longest axis) 0.61; energy above the lowest C58 cage with a closed shell 8.12 eV.

---

Isomers of C48 with a closed shell (from a machine-learned potential, ±17 kJ/mol)

| cage | pairs of pentagons that share an edge | roundness (shortest over longest axis) | energy above the lowest C48 cage with a closed shell (kJ/mol) |
| --- | --- | --- | --- |
| C48 no. 91 | 8 | 0.77 | 77 |
| C48 no. 27 | 14 | 0.62 | 614 |
| C48 no. 188 | 9 | 0.94 | 138 |
| C48 no. 58 | 11 | 0.72 | 345 |

Over 152 cages, each further pair of touching pentagons costs about 91 kJ/mol.

---

Isomers of C56 with a closed shell (machine-learned potential, ±17 kJ/mol)

cage         pairs of pentagons that share an edge  roundness (shortest over longest axis)  energy above the lowest C56 cage with a closed shell (kJ/mol)
C56 no. 782  6                                      0.83                                    174
C56 no. 572  8                                      0.83                                    361
C56 no. 497  8                                      0.78                                    397
C56 no. 253  8                                      0.67                                    413
C56 no. 76   9                                      0.67                                    479
C56 no. 380  9                                      0.69                                    497
C56 no. 168  10                                     0.67                                    533
C56 no. 54   10                                     0.61                                    552
C56 no. 218  10                                     0.63                                    560
C56 no. 248  10                                     0.61                                    652
C56 no. 88   11                                     0.70                                    659
C56 no. 141  12                                     0.70                                    703

---

Isomers of C58 with a closed shell (from a machine-learned potential, ±0.17 eV)

{"cage": "C58 no. 1181", "pairs of pentagons that share an edge": "6", "roundness (shortest over longest axis)": "0.79", "energy above the lowest C58 cage with a closed shell (eV)": "1.94"}
{"cage": "C58 no. 637", "pairs of pentagons that share an edge": "8", "roundness (shortest over longest axis)": "0.76", "energy above the lowest C58 cage with a closed shell (eV)": "3.47"}
{"cage": "C58 no. 854", "pairs of pentagons that share an edge": "8", "roundness (shortest over longest axis)": "0.67", "energy above the lowest C58 cage with a closed shell (eV)": "5.00"}
{"cage": "C58 no. 709", "pairs of pentagons that share an edge": "10", "roundness (shortest over longest axis)": "0.64", "energy above the lowest C58 cage with a closed shell (eV)": "6.74"}

---

Isomers of C58 with a closed shell (from a machine-learned potential, ±4 kcal/mol)

C58 no. 1094: pairs of pentagons that share an edge 6; roundness (shortest over longest axis) 0.79; energy above the lowest C58 cage with a closed shell 47.7 kcal/mol. C58 no. 951: pairs of pentagons that share an edge 7; roundness (shortest over longest axis) 0.85; energy above the lowest C58 cage with a closed shell 63.8 kcal/mol. C58 no. 1008: pairs of pentagons that share an edge 7; roundness (shortest over longest axis) 0.79; energy above the lowest C58 cage with a closed shell 66.2 kcal/mol. C58 no. 975: pairs of pentagons that share an edge 6; roundness (shortest over longest axis) 0.72; energy above the lowest C58 cage with a closed shell 67.0 kcal/mol. C58 no. 265: pairs of pentagons that share an edge 7; roundness (shortest over longest axis) 0.68; energy above the lowest C58 cage with a closed shell 69.0 kcal/mol. C58 no. 259: pairs of pentagons that share an edge 8; roundness (shortest over longest axis) 0.64; energy above the lowest C58 cage with a closed shell 100.4 kcal/mol. C58 no. 167: pairs of pentagons that share an edge 9; roundness (shortest over longest axis) 0.68; energy above the lowest C58 cage with a closed shell 102.1 kcal/mol. C58 no. 738: pairs of pentagons that share an edge 9; roundness (shortest over longest axis) 0.70; energy above the lowest C58 cage with a closed shell 121.6 kcal/mol. C58 no. 171: pairs of pentagons that share an edge 10; roundness (shortest over longest axis) 0.61; energy above the lowest C58 cage with a closed shell 127.6 kcal/mol. C58 no. 220: pairs of pentagons that share an edge 10; roundness (shortest over longest axis) 0.64; energy above the lowest C58 cage with a closed shell 129.8 kcal/mol. C58 no. 835: pairs of pentagons that share an edge 10; roundness (shortest over longest axis) 0.65; energy above the lowest C58 cage with a closed shell 140.2 kcal/mol. C58 no. 23: pairs of pentagons that share an edge 12; roundness (shortest over longest axis) 0.58; energy above the lowest C58 cage with a closed shell 161.6 kcal/mol.